## Enthalpies of isomers, computed (gas phase, 298.15 K)

### C6H11N3O2 (±0.9 kJ/mol)

| isomer | relative enthalpy (kJ/mol) |
| --- | --- |
| CN(C)[C@H]1C(=O)NC(=O)[C@@H]1N | 0 |
| CN(C)[C@H]1C(=O)NC(=O)[C@H]1N | 5 |

### C13H18SSi (±3 kJ/mol)

| isomer | relative enthalpy (kJ/mol) |
| --- | --- |
| C[Si](C)(C)[C@@H]1C=C[C@@H](c2cccs2)C=C1 | 0 |
| C[Si](C)(C)/C=C/C=C/C=C/c1cccs1 | 37 |

### C6H10ClNO2 (±1.9 kJ/mol)

| isomer | relative enthalpy (kJ/mol) |
| --- | --- |
| O=C1C[C@H](Cl)CCN1CO | 0 |
| NC(=O)[C@]1(Cl)CCCOC1 | 8 |
| CC(=O)NC[C@H](C=O)CCl | 22 |
| C=C(C)[C@H](NCCl)C(=O)O | 47 |
| NC/C(O)=C/C(=O)CCCl | 58 |
| CN(/C=C/Cl)CCC(=O)O | 87 |
| NC(=O)CC[C@H](Cl)[C@H]1CO1 | 93 |
| O=C(CCCO)/N=C/CCl | 101 |
| CC(=O)N[C@H](Cl)C[C@H]1CO1 | 103 |
| COC(Cl)(CCC#N)OC | 123 |
| CO/C(CC=O)=N/CCCl | 134 |
| O=[N+]([O-])CC[C@H](Cl)C1CC1 | 364 |

### C9H10F3N3O2S2 (±3 kJ/mol)

| isomer | relative enthalpy (kJ/mol) |
| --- | --- |
| CC[C@]1(C(=O)Oc2nnns2)C[C@H](C(F)(F)F)CS1 | 0 |
| CSC(F)(F)[C@H](C(=O)c1nnns1)[C@@H]1C[C@H]1OCF | 224 |